## Calculated deprotonation enthalpies (isolated molecules, 298.15 K, ±0.5 kcal/mol)

### CS(=O)(=O)CNCCN

| ion formed | atom | deprotonation enthalpy (kcal/mol) |
| --- | --- | --- |
| [CH2-]S(=O)(=O)CNCCN | C | 361.6 |
| CS(=O)(=O)[CH-]NCCN | C | 367.3 |
| CS(=O)(=O)CNCC[NH-] | N | 380.2 |

### O=C(O)c1nccnn1

| ion formed | atom | deprotonation enthalpy (kcal/mol) |
| --- | --- | --- |
| O=C([O-])c1nccnn1 | O | 334.6 |